## Bonds broken and formed, calculated (isolated molecules, 298.15 K, bond dissociation enthalpies in kJ/mol, from a machine-learned potential, ±2 kJ/mol)

CCc1cscc1C + hydrogen, [H][H] -> methane, C + Cc1cscc1C
Broken: C-C in CCc1cscc1C 323, H-H in hydrogen, [H][H] 435
Formed: C-H in methane, C 438, C-H in Cc1cscc1C 375
ΔH = 758 - 813 = -55 kJ/mol

CCc1cscc1C#N + hydrogen chloride, Cl -> chloroethane, CCCl + N#Cc1ccsc1
Broken: C-C in CCc1cscc1C#N 452, Cl-H in hydrogen chloride, Cl 431
Formed: C-Cl in chloroethane, CCCl 354, C-H in N#Cc1ccsc1 491
ΔH = 883 - 845 = 38 kJ/mol

CCc1cscc1C(=O)O + hydrogen chloride, Cl -> chloromethane, CCl + Cc1cscc1C(=O)O
Broken: C-C in CCc1cscc1C(=O)O 329, Cl-H in hydrogen chloride, Cl 431
Formed: C-Cl in chloromethane, CCl 350, C-H in Cc1cscc1C(=O)O 380
ΔH = 760 - 730 = 30 kJ/mol